Relaxed molecules: computed positions (Å); atoms in the order of the SMILES, hydrogens last

## C=C(C)CN(C)C(C)=O

{"atoms": ["C", "C", "C", "C", "N", "C", "C", "C", "O", "H", "H", "H", "H", "H", "H", "H", "H", "H", "H", "H", "H", "H"],
 "positions": [[0.558, 0.737, 1.641], [-0.534, 0.893, 0.894], [-1.567, 1.944, 1.165], [-0.826, 0.029, -0.309], [0.069, -1.087, -0.507], [-0.219, -2.291, 0.248], [1.245, -0.994, -1.196], [1.514, 0.312, -1.907], [2.04, -1.919, -1.251], [0.745, 1.38, 2.49], [1.288, -0.03, 1.422], [-1.685, 2.603, 0.302], [-2.542, 1.49, 1.354], [-1.297, 2.552, 2.025], [-1.84, -0.372, -0.214], [-0.84, 0.659, -1.2], [-0.216, -2.084, 1.32], [-1.199, -2.679, -0.031], [0.544, -3.026, 0.021], [0.79, 0.479, -2.704], [2.506, 0.248, -2.339], [1.468, 1.157, -1.22]]}

## O=C(CCCl)OCCO

{"atoms": ["O", "C", "C", "C", "Cl", "O", "C", "C", "O", "H", "H", "H", "H", "H", "H", "H", "H", "H"],
 "positions": [[0.585, -0.337, 1.122], [-0.438, -0.048, 0.547], [-1.395, 1.006, 1.042], [-0.65, 2.237, 1.507], [0.161, 3.029, 0.126], [-0.862, -0.618, -0.575], [-0.059, -1.694, -1.118], [1.305, -1.251, -1.628], [2.355, -1.458, -0.714], [-2.118, 1.249, 0.267], [-1.931, 0.579, 1.893], [0.124, 1.977, 2.221], [-1.328, 2.968, 1.936], [-0.672, -2.064, -1.933], [0.059, -2.469, -0.362], [1.55, -1.847, -2.506], [1.236, -0.205, -1.944], [2.079, -1.055, 0.116]]}

## OCC(O)(O)Cc1ccco1

{"atoms": ["O", "C", "C", "O", "O", "C", "C", "C", "C", "C", "O", "H", "H", "H", "H", "H", "H", "H", "H", "H", "H"],
 "positions": [[0.384, 1.223, -3.365], [0.965, 1.342, -2.08], [0.176, 0.508, -1.083], [0.139, -0.829, -1.493], [-1.115, 1.08, -1.093], [0.799, 0.542, 0.309], [0.114, -0.353, 1.274], [0.511, -1.434, 1.986], [-0.633, -1.883, 2.723], [-1.642, -1.043, 2.4], [-1.209, -0.097, 1.518], [-0.516, 1.553, -3.287], [0.993, 2.383, -1.748], [1.979, 0.957, -2.156], [-0.048, -0.812, -2.44], [-1.644, 0.622, -0.431], [1.839, 0.225, 0.239], [0.777, 1.574, 0.662], [1.496, -1.865, 1.977], [-0.693, -2.718, 3.397], [-2.673, -0.975, 2.692]]}

## C=C[C@H](N/C=C/CCO)C(=C)C

C3 [C@H]: H16, N4, C10 anticlockwise seen from C2
C5=C6 E: N4 and C7 on opposite sides

{"atoms": ["C", "C", "C", "N", "C", "C", "C", "C", "O", "C", "C", "C", "H", "H", "H", "H", "H", "H", "H", "H", "H", "H", "H", "H", "H", "H", "H", "H", "H"],
 "positions": [[-0.301, 3.873, 0.264], [-0.825, 2.704, 0.624], [-0.389, 1.35, 0.122], [-0.382, 0.446, 1.26], [-0.153, -0.909, 1.089], [-0.159, -1.597, -0.065], [-0.029, -3.089, -0.106], [-1.36, -3.761, -0.424], [-2.336, -3.486, 0.563], [0.925, 1.397, -0.636], [0.934, 1.416, -1.969], [2.178, 1.437, 0.183], [0.516, 3.936, -0.442], [-0.693, 4.798, 0.664], [-1.651, 2.673, 1.327], [-1.162, 0.986, -0.566], [0.036, 0.835, 2.089], [0.008, -1.44, 2.021], [-0.301, -1.081, -1.006], [0.702, -3.388, -0.86], [0.322, -3.458, 0.86], [-1.709, -3.439, -1.411], [-1.244, -4.843, -0.446], [-2.298, -2.539, 0.732], [1.859, 1.484, -2.526], [0.013, 1.367, -2.536], [2.306, 0.498, 0.724], [3.05, 1.589, -0.45], [2.14, 2.24, 0.921]]}

## CCC(=S)c1ccc(Cl)cc1

{"atoms": ["C", "C", "C", "S", "C", "C", "C", "C", "Cl", "C", "C", "H", "H", "H", "H", "H", "H", "H", "H", "H"],
 "positions": [[2.721, -0.213, -0.289], [1.901, -1.133, 0.618], [0.569, -1.472, -0.004], [0.341, -2.948, -0.666], [-0.476, -0.423, -0.024], [-1.637, -0.586, -0.791], [-2.627, 0.381, -0.813], [-2.466, 1.536, -0.054], [-3.7, 2.744, -0.07], [-1.326, 1.731, 0.714], [-0.339, 0.755, 0.721], [2.207, 0.727, -0.48], [3.682, 0.009, 0.17], [2.903, -0.7, -1.246], [1.752, -0.663, 1.592], [2.44, -2.062, 0.781], [-1.75, -1.489, -1.373], [-3.518, 0.249, -1.408], [-1.219, 2.633, 1.297], [0.539, 0.923, 1.326]]}

## CO/C=C/C=C/C(F)F

C3=C4 E: O2 and C5 on opposite sides
C5=C6 E: C4 and C7 on opposite sides

{"atoms": ["C", "O", "C", "C", "C", "C", "C", "F", "F", "H", "H", "H", "H", "H", "H", "H", "H"],
 "positions": [[0.032, -0.775, 3.209], [-1.152, -0.196, 2.686], [-1.131, 0.108, 1.377], [-0.123, -0.072, 0.507], [-0.275, 0.317, -0.879], [0.669, 0.173, -1.817], [0.44, 0.596, -3.217], [0.581, -0.461, -4.069], [1.375, 1.512, -3.601], [-0.16, -0.957, 4.261], [0.255, -1.716, 2.705], [0.876, -0.094, 3.098], [-2.072, 0.542, 1.067], [0.819, -0.505, 0.811], [-1.228, 0.754, -1.161], [1.638, -0.256, -1.597], [-0.545, 1.03, -3.38]]}